# Computed electron affinities of radicals (isolated molecules, 298.15 K, ±0.6 kcal/mol)

| radical | anion | electron affinity (kcal/mol) |
| --- | --- | --- |
| CN(C1=NC=N[N]1)C1COC2COCCC2C1 | CN(c1ncn[n-]1)C1COC2COCCC2C1 | 60.8 |